Relaxed molecules, computed positions (pm). Atoms in the order of the SMILES, hydrogens last

atom x y z
Si1 -145.0 -137.3 -136.0
C2 -185.9 -68.9 32.8
Si3 -73.7 68.6 91.3
C4 104.2 20.3 82.0
C5 176.7 34.6 -50.5
C6 209.7 127.2 62.0
H7 -252.0 -227.2 -183.8
H8 -18.7 -213.6 -131.4
H9 -129.7 -27.6 -233.8
H10 -182.5 -150.9 105.1
H11 -288.9 -32.0 32.0
H12 -90.5 186.3 2.7
H13 -110.9 108.2 229.0
H14 136.1 -64.2 142.0
H15 248.5 -41.7 -76.2
H16 121.5 74.8 -134.3
H17 304.1 113.6 112.4
H18 176.9 229.8 54.3

Bonds of each atom but hydrogen, with their lengths:
Si1: C2 186.7, H7 147.7, H8 147.6, H9 147.8
C2: Si1 186.7, Si3 186.9, H10 109.4, H11 109.4
Si3: C2 186.9, C4 184.6, H12 148.3, H13 148.0
C4: Si3 184.6, C5 151.7, C6 151.5, H14 108.4
C5: C4 151.7, C6 149.4, H15 107.9, H16 108.1
C6: C4 151.5, C5 149.4, H17 107.9, H18 108.0

SMILES: [SiH3]C[SiH2]C1CC1


atom x y z
C1 148.1 361.4 8.1
C2 77.3 307.1 106.7
C3 64.4 160.6 131.8
O4 138.6 87.8 35.9
C5 132.2 -50.2 57.4
O6 4.9 -103.7 37.8
C7 -36.4 -98.6 -98.2
C8 -173.9 -160.5 -108.7
C9 -175.9 -307.0 -67.6
H10 202.5 299.6 -61.9
H11 152.7 468.7 -4.1
H12 23.3 370.2 176.2
H13 101.0 136.6 232.5
H14 -41.0 131.3 128.2
H15 158.8 -74.5 160.6
H16 204.0 -93.7 -12.5
H17 -37.4 5.0 -132.8
H18 35.6 -154.3 -159.4
H19 -207.8 -149.8 -212.0
H20 -242.8 -103.0 -46.5
H21 -107.3 -365.3 -129.2
H22 -145.3 -318.2 36.3
H23 -275.4 -349.6 -78.8

Bonds of each atom but hydrogen, with their lengths:
C1: C2 133.0, H10 108.1, H11 108.1
C2: C1 133.0, C3 149.2, H12 108.3
C3: C2 149.2, O4 141.4, H13 109.8, H14 109.5
O4: C3 141.4, C5 139.8
C5: O4 139.8, O6 139.5, H15 109.3, H16 109.2
O6: C5 139.5, C7 142.2
C7: O6 142.2, C8 151.2, H17 109.2, H18 109.7
C8: C7 151.2, C9 152.2, H19 109.2, H20 109.2
C9: C8 152.2, H21 109.1, H22 108.9, H23 108.8

Double bond: C1=C2

SMILES: C=CCOCOCCC


atom x y z
C1 -502.8 348.7 -136.1
C2 -415.8 276.3 -94.2
C3 -314.4 191.1 -44.1
C4 -189.3 158.3 -92.4
C5 -135.6 68.4 2.2
C6 -4.9 2.1 0.6
C7 86.1 25.5 -103.0
C8 209.6 -36.7 -104.9
C9 245.3 -124.4 -2.5
O10 368.6 -180.8 -13.0
C11 407.3 -269.4 90.1
C12 155.9 -149.0 101.4
C13 31.9 -85.8 102.1
N14 -222.0 47.3 102.0
N15 -328.6 122.1 71.9
H16 -579.1 412.4 -173.3
H17 -145.1 195.2 -183.2
H18 60.3 93.1 -183.3
H19 280.0 -18.7 -184.9
H20 340.1 -355.1 95.9
H21 409.9 -218.7 186.8
H22 507.1 -303.4 64.4
H23 181.1 -216.4 181.8
H24 -37.4 -104.8 182.8
H25 -408.2 122.6 133.1

Bonds of each atom but hydrogen, with their lengths:
C1: C2 120.7, H16 106.1
C2: C1 120.7, C3 141.6
C3: C2 141.6, C4 138.1, N15 135.7
C4: C3 138.1, C5 141.1, H17 107.5
C5: C4 141.1, C6 146.6, N14 133.7
C6: C5 146.6, C7 139.9, C13 139.2
C7: C6 139.9, C8 138.3, H18 108.1
C8: C7 138.3, C9 139.5, H19 108.1
C9: C8 139.5, O10 136.0, C12 139.3
O10: C9 136.0, C11 141.3
C11: O10 141.3, H20 109.1, H21 109.2, H22 108.5
C12: C9 139.3, C13 139.2, H23 107.9
C13: C6 139.2, C12 139.2, H24 108.1
N14: C5 133.7, N15 133.7
N15: C3 135.7, N14 133.7, H25 100.4

Triple bond: C1#C2
Aromatic bonds: C3:C4, C3:N15, C4:C5, C5:N14, C6:C7, C6:C13, C7:C8, C8:C9, C9:C12, C12:C13, N14:N15

SMILES: C#Cc1cc(-c2ccc(OC)cc2)n[nH]1


atom x y z
C1 263.8 184.7 -190.8
C2 214.0 110.2 -92.1
C3 178.9 -32.0 -106.6
C4 192.5 -125.7 10.3
C5 55.0 -89.9 -38.8
C6 -32.9 -5.9 43.9
C7 -166.4 -13.2 40.0
S8 -269.9 96.5 128.7
C9 -394.6 -20.2 186.7
H10 280.9 143.3 -289.3
H11 288.7 288.7 -175.4
H12 198.6 155.3 5.2
H13 200.2 -73.8 -204.0
H14 223.5 -82.1 104.2
H15 229.2 -225.6 -8.1
H16 3.7 -165.4 -96.9
H17 13.5 65.2 111.4
H18 -216.1 -84.2 -25.4
H19 -439.6 -72.8 102.8
H20 -351.5 -91.5 256.7
H21 -471.3 38.0 237.2

Bonds of each atom but hydrogen, with their lengths:
C1: C2 133.3, H10 108.2, H11 108.0
C2: C1 133.3, C3 147.2, H12 108.3
C3: C2 147.2, C4 150.4, C5 152.6, H13 108.1
C4: C3 150.4, C5 150.3, H14 108.1, H15 108.0
C5: C3 152.6, C4 150.3, C6 147.0, H16 108.2
C6: C5 147.0, C7 133.8, H17 108.5
C7: C6 133.8, S8 175.0, H18 108.6
S8: C7 175.0, C9 180.4
C9: S8 180.4, H19 108.8, H20 108.8, H21 108.7

Double bonds: C1=C2, C6=C7

SMILES: C=C[C@H]1C[C@H]1/C=C/SC


atom x y z
O1 44.7 -263.6 269.8
N2 49.6 -144.7 244.7
O3 77.7 -55.6 322.5
C4 17.7 -103.9 103.5
N5 -9.5 -203.6 21.8
C6 -37.5 -166.1 -103.1
C7 -37.3 -32.7 -142.1
C8 -6.9 63.1 -45.8
Si9 -0.8 248.9 -77.5
N10 21.3 25.4 80.8
H11 -60.5 -245.5 -172.9
H12 -60.1 -4.7 -243.8
H13 134.6 297.3 -47.0
H14 -32.9 271.1 -219.7
H15 -100.3 314.7 8.5

Bonds of each atom but hydrogen, with their lengths:
O1: N2 121.6
N2: O1 121.6, O3 121.6, C4 150.4
O3: N2 121.6
C4: N2 150.4, N5 131.7, N10 131.3
N5: C4 131.7, C6 133.4
C6: N5 133.4, C7 139.0, H11 108.2
C7: C6 139.0, C8 139.2, H12 107.9
C8: C7 139.2, Si9 188.6, N10 135.1
Si9: C8 188.6, H13 147.0, H14 147.5, H15 147.1
N10: C4 131.3, C8 135.1

Double bond: O1=N2
Aromatic bonds: C4:N5, C4:N10, N5:C6, C6:C7, C7:C8, C8:N10

SMILES: O=[N+]([O-])c1nccc([SiH3])n1


atom x y z
O1 -53.9 -99.9 -71.1
C2 -40.2 -121.1 48.3
C3 -97.9 -35.1 152.2
C4 -132.1 93.4 132.8
O5 -192.5 159.9 234.5
C6 -107.6 174.1 11.2
C7 19.9 187.8 -42.8
C8 36.8 271.3 -152.4
N9 -62.4 340.0 -210.0
C10 -184.1 325.8 -157.4
C11 -211.7 245.7 -47.3
C12 36.5 -241.4 99.5
C13 120.2 -310.3 -7.0
C14 249.7 -236.4 -36.9
O15 229.9 -99.1 -66.8
H16 -111.6 -76.4 251.2
H17 -196.0 253.5 212.5
H18 104.2 134.2 -1.3
H19 135.0 283.9 -196.1
H20 -263.6 381.2 -205.6
H21 -312.9 237.3 -9.9
H22 -38.1 -310.0 140.9
H23 98.4 -209.5 183.8
H24 61.1 -319.4 -98.3
H25 145.5 -411.4 25.2
H26 315.0 -238.7 50.4
H27 302.2 -286.3 -118.9
H28 150.0 -92.7 -120.2

Bonds of each atom but hydrogen, with their lengths:
O1: C2 122.0
C2: O1 122.0, C3 146.7, C12 151.6
C3: C2 146.7, C4 134.4, H16 108.1
C4: C3 134.4, O5 135.7, C6 148.0
O5: C4 135.7, H17 96.2
C6: C4 148.0, C7 139.1, C11 139.2
C7: C6 139.1, C8 138.8, H18 108.2
C8: C7 138.8, N9 133.7, H19 108.2
N9: C8 133.7, C10 133.3
C10: N9 133.3, C11 138.9, H20 108.2
C11: C6 139.2, C10 138.9, H21 108.2
C12: C2 151.6, C13 152.0, H22 109.5, H23 109.3
C13: C12 152.0, C14 152.1, H24 109.1, H25 109.1
C14: C13 152.1, O15 141.9, H26 109.0, H27 109.4
O15: C14 141.9, H28 96.3

Double bonds: O1=C2, C3=C4
Aromatic bonds: C6:C7, C6:C11, C7:C8, C8:N9, N9:C10, C10:C11

SMILES: O=C(/C=C(/O)c1ccncc1)CCCO